**Bond dissociation enthalpy by substituent (calculated, gas phase, 298.15 K, from a machine-learned potential, ±0.5 kcal/mol)**

substituent: molecule | product | bond dissociation enthalpy (kcal/mol)
- chloro: O=C(NC(Cl)c1ccccc1)c1ccccc1 | O=C(NC(Cl)c1ccccc1)c1[c]cccc1 + [H] | 110.6
- hydroxymethyl: O=C(NC(CO)c1ccccc1)c1ccccc1 | O=C(NC(CO)c1ccccc1)c1[c]cccc1 + [H] | 110.7
- H: O=C(NCc1ccccc1)c1ccccc1 | O=C(NCc1ccccc1)c1[c]cccc1 + [H] | 110.7
- ethyl: CCC(NC(=O)c1ccccc1)c1ccccc1 | CCC(NC(=O)c1[c]cccc1)c1ccccc1 + [H] | 110.7
- vinyl: C=CC(NC(=O)c1ccccc1)c1ccccc1 | C=CC(NC(=O)c1[c]cccc1)c1ccccc1 + [H] | 110.8
- methylthio: CSC(NC(=O)c1ccccc1)c1ccccc1 | CSC(NC(=O)c1[c]cccc1)c1ccccc1 + [H] | 110.8
- methoxy: COC(NC(=O)c1ccccc1)c1ccccc1 | COC(NC(=O)c1[c]cccc1)c1ccccc1 + [H] | 110.8
- bromo: O=C(NC(Br)c1ccccc1)c1ccccc1 | O=C(NC(Br)c1ccccc1)c1[c]cccc1 + [H] | 110.8
- fluoro: O=C(NC(F)c1ccccc1)c1ccccc1 | O=C(NC(F)c1ccccc1)c1[c]cccc1 + [H] | 110.8
- ethynyl: C#CC(NC(=O)c1ccccc1)c1ccccc1 | C#CC(NC(=O)c1[c]cccc1)c1ccccc1 + [H] | 110.9
- mercapto: O=C(NC(S)c1ccccc1)c1ccccc1 | O=C(NC(S)c1ccccc1)c1[c]cccc1 + [H] | 110.9
- cyano: N#CC(NC(=O)c1ccccc1)c1ccccc1 | N#CC(NC(=O)c1[c]cccc1)c1ccccc1 + [H] | 111.0
- methyl: CC(NC(=O)c1ccccc1)c1ccccc1 | CC(NC(=O)c1[c]cccc1)c1ccccc1 + [H] | 111.1
- formyl: O=CC(NC(=O)c1ccccc1)c1ccccc1 | O=CC(NC(=O)c1[c]cccc1)c1ccccc1 + [H] | 111.1
- hydroxy: O=C(NC(O)c1ccccc1)c1ccccc1 | O=C(NC(O)c1ccccc1)c1[c]cccc1 + [H] | 111.2
- aminomethyl: NCC(NC(=O)c1ccccc1)c1ccccc1 | NCC(NC(=O)c1[c]cccc1)c1ccccc1 + [H] | 111.3
- amino: NC(NC(=O)c1ccccc1)c1ccccc1 | NC(NC(=O)c1[c]cccc1)c1ccccc1 + [H] | 112.1

- formyl: COC(=O)COC(=O)C(O)C=O | COC(=O)CO[C]=O + O=C[CH]O | 72.1
- acetyl: COC(=O)COC(=O)C(O)C(C)=O | COC(=O)CO[C]=O + CC(=O)[CH]O | 74.3
- vinyl: C=CC(O)C(=O)OCC(=O)OC | C=C[CH]O + COC(=O)CO[C]=O | 75.8
- carboxy: COC(=O)COC(=O)C(O)C(=O)O | COC(=O)CO[C]=O + O=C(O)[CH]O | 75.9
- methoxycarbonyl: COC(=O)COC(=O)C(O)C(=O)OC | COC(=O)CO[C]=O + COC(=O)[CH]O | 76.6
- ethynyl: C#CC(O)C(=O)OCC(=O)OC | C#C[CH]O + COC(=O)CO[C]=O | 76.9
- nitro: COC(=O)COC(=O)C(O)[N+](=O)[O-] | COC(=O)CO[C]=O + O=[N+]([O-])[CH]O | 77.8
- cyano: COC(=O)COC(=O)C(O)C#N | COC(=O)CO[C]=O + N#C[CH]O | 79.2
- phenyl: COC(=O)COC(=O)C(O)c1ccccc1 | COC(=O)CO[C]=O + O[CH]c1ccccc1 | 79.7
- carbamoyl: COC(=O)COC(=O)C(O)C(N)=O | COC(=O)CO[C]=O + NC(=O)[CH]O | 80.7
- methylsulfonyl: COC(=O)COC(=O)C(O)S(C)(=O)=O | COC(=O)CO[C]=O + CS(=O)(=O)[CH]O | 85.6
- acetamido: COC(=O)COC(=O)C(O)NC(C)=O | COC(=O)CO[C]=O + CC(=O)N[CH]O | 85.7
- mercapto: COC(=O)COC(=O)C(O)S | COC(=O)CO[C]=O + O[CH]S | 86.8
- methylthio: COC(=O)COC(=O)C(O)SC | COC(=O)CO[C]=O + CS[CH]O | 87.8
- dimethylamino: COC(=O)COC(=O)C(O)N(C)C | COC(=O)CO[C]=O + CN(C)[CH]O | 88.6
- trifluoromethyl: COC(=O)COC(=O)C(O)C(F)(F)F | COC(=O)CO[C]=O + O[CH]C(F)(F)F | 88.6
- acetoxy: COC(=O)COC(=O)C(O)OC(C)=O | COC(=O)CO[C]=O + CC(=O)O[CH]O | 88.7
- chloro: COC(=O)COC(=O)C(O)Cl | COC(=O)CO[C]=O + O[CH]Cl | 89.0
- amino: COC(=O)COC(=O)C(N)O | COC(=O)CO[C]=O + N[CH]O | 89.4
- aminomethyl: COC(=O)COC(=O)C(O)CN | COC(=O)CO[C]=O + NC[CH]O | 89.5
- methoxy: COC(=O)COC(=O)C(O)OC | COC(=O)CO[C]=O + CO[CH]O | 90.1
- bromo: COC(=O)COC(=O)C(O)Br | COC(=O)CO[C]=O + O[CH]Br | 90.2
- cyclopropyl: COC(=O)COC(=O)C(O)C1CC1 | COC(=O)CO[C]=O + O[CH]C1CC1 | 90.7
- fluoro: COC(=O)COC(=O)C(O)F | COC(=O)CO[C]=O + O[CH]F | 91.6
- hydroxy: COC(=O)COC(=O)C(O)O | COC(=O)CO[C]=O + O[CH]O | 91.6
- benzyl: COC(=O)COC(=O)C(O)Cc1ccccc1 | COC(=O)CO[C]=O + O[CH]Cc1ccccc1 | 91.8
- methyl: COC(=O)COC(=O)C(C)O | COC(=O)CO[C]=O + C[CH]O | 91.9
- hydroxymethyl: COC(=O)COC(=O)C(O)CO | COC(=O)CO[C]=O + O[CH]CO | 92.0
- H: COC(=O)COC(=O)CO | COC(=O)CO[C]=O + [CH2]O | 92.3
- tert-butyl: COC(=O)COC(=O)C(O)C(C)(C)C | COC(=O)CO[C]=O + CC(C)(C)[CH]O | 92.5
- ethyl: CCC(O)C(=O)OCC(=O)OC | CC[CH]O + COC(=O)CO[C]=O | 92.9
- isopropyl: COC(=O)COC(=O)C(O)C(C)C | COC(=O)CO[C]=O + CC(C)[CH]O | 93.1

- aminomethyl: CS(=O)(=O)CS(=O)(=O)NCCN | CS(=O)(=O)CS(=O)(=O)[N]CCN + [H] | 102.2
- hydroxymethyl: CS(=O)(=O)CS(=O)(=O)NCCO | CS(=O)(=O)CS(=O)(=O)[N]CCO + [H] | 102.5
- carbamoyl: CS(=O)(=O)CS(=O)(=O)NCC(N)=O | CS(=O)(=O)CS(=O)(=O)[N]CC(N)=O + [H] | 102.7
- methylthio: CSCNS(=O)(=O)CS(C)(=O)=O | CSC[N]S(=O)(=O)CS(C)(=O)=O + [H] | 103.9
- tert-butyl: CC(C)(C)CNS(=O)(=O)CS(C)(=O)=O | CC(C)(C)C[N]S(=O)(=O)CS(C)(=O)=O + [H] | 104.1
- isopropyl: CC(C)CNS(=O)(=O)CS(C)(=O)=O | CC(C)C[N]S(=O)(=O)CS(C)(=O)=O + [H] | 104.4
- ethyl: CCCNS(=O)(=O)CS(C)(=O)=O | CCC[N]S(=O)(=O)CS(C)(=O)=O + [H] | 104.7
- methyl: CCNS(=O)(=O)CS(C)(=O)=O | CC[N]S(=O)(=O)CS(C)(=O)=O + [H] | 104.9
- benzyl: CS(=O)(=O)CS(=O)(=O)NCCc1ccccc1 | CS(=O)(=O)CS(=O)(=O)[N]CCc1ccccc1 + [H] | 105.1
- H: CNS(=O)(=O)CS(C)(=O)=O | C[N]S(=O)(=O)CS(C)(=O)=O + [H] | 105.1
- vinyl: C=CCNS(=O)(=O)CS(C)(=O)=O | C=CC[N]S(=O)(=O)CS(C)(=O)=O + [H] | 105.1
- ethynyl: C#CCNS(=O)(=O)CS(C)(=O)=O | C#CC[N]S(=O)(=O)CS(C)(=O)=O + [H] | 105.8
- cyclopropyl: CS(=O)(=O)CS(=O)(=O)NCC1CC1 | CS(=O)(=O)CS(=O)(=O)[N]CC1CC1 + [H] | 106.0
- methylsulfonyl: CS(=O)(=O)CNS(=O)(=O)CS(C)(=O)=O | CS(=O)(=O)C[N]S(=O)(=O)CS(C)(=O)=O + [H] | 106.3
- trifluoromethyl: CS(=O)(=O)CS(=O)(=O)NCC(F)(F)F | CS(=O)(=O)CS(=O)(=O)[N]CC(F)(F)F + [H] | 106.3
- methoxycarbonyl: COC(=O)CNS(=O)(=O)CS(C)(=O)=O | COC(=O)C[N]S(=O)(=O)CS(C)(=O)=O + [H] | 106.4
- mercapto: CS(=O)(=O)CS(=O)(=O)NCS | CS(=O)(=O)CS(=O)(=O)[N]CS + [H] | 106.4
- amino: CS(=O)(=O)CS(=O)(=O)NCN | CS(=O)(=O)CS(=O)(=O)[N]CN + [H] | 106.8
- formyl: CS(=O)(=O)CS(=O)(=O)NCC=O | CS(=O)(=O)CS(=O)(=O)[N]CC=O + [H] | 106.8
- acetyl: CC(=O)CNS(=O)(=O)CS(C)(=O)=O | CC(=O)C[N]S(=O)(=O)CS(C)(=O)=O + [H] | 107.8
- phenyl: CS(=O)(=O)CS(=O)(=O)NCc1ccccc1 | CS(=O)(=O)CS(=O)(=O)[N]Cc1ccccc1 + [H] | 108.0
- hydroxy: CS(=O)(=O)CS(=O)(=O)NCO | CS(=O)(=O)CS(=O)(=O)[N]CO + [H] | 108.1
- cyano: CS(=O)(=O)CS(=O)(=O)NCC#N | CS(=O)(=O)CS(=O)(=O)[N]CC#N + [H] | 108.2
- acetamido: CC(=O)NCNS(=O)(=O)CS(C)(=O)=O | CC(=O)NC[N]S(=O)(=O)CS(C)(=O)=O + [H] | 108.3
- methoxy: COCNS(=O)(=O)CS(C)(=O)=O | COC[N]S(=O)(=O)CS(C)(=O)=O + [H] | 108.7
- dimethylamino: CN(C)CNS(=O)(=O)CS(C)(=O)=O | CN(C)C[N]S(=O)(=O)CS(C)(=O)=O + [H] | 108.9
- carboxy: CS(=O)(=O)CS(=O)(=O)NCC(=O)O | CS(=O)(=O)CS(=O)(=O)[N]CC(=O)O + [H] | 109.7
- chloro: CS(=O)(=O)CS(=O)(=O)NCCl | CS(=O)(=O)CS(=O)(=O)[N]CCl + [H] | 110.4
- fluoro: CS(=O)(=O)CS(=O)(=O)NCF | CS(=O)(=O)CS(=O)(=O)[N]CF + [H] | 110.7
- bromo: CS(=O)(=O)CS(=O)(=O)NCBr | CS(=O)(=O)CS(=O)(=O)[N]CBr + [H] | 111.6
- nitro: CS(=O)(=O)CS(=O)(=O)NC[N+](=O)[O-] | CS(=O)(=O)CS(=O)(=O)[N]C[N+](=O)[O-] + [H] | 111.8
- acetoxy: CC(=O)OCNS(=O)(=O)CS(C)(=O)=O | CC(=O)OC[N]S(=O)(=O)CS(C)(=O)=O + [H] | 112.5